Bond dissociation enthalpies (computed, gas phase, 298.15 K, some bonds left out, machine-learned potential, ±3 kJ/mol)

COC(=O)C(=Cc1cccnc1)Cc1[nH]nc2cccnc12

bond: radicals formed | bond dissociation enthalpy (kJ/mol)
- C-O: [CH3] + [O]C(=O)C(=Cc1cccnc1)Cc1[nH]nc2cccnc12 | 373
- C-O: C[O] + O=[C]C(=Cc1cccnc1)Cc1[nH]nc2cccnc12 | 431
- C-C: CO[C]=O + [C](=Cc1cccnc1)Cc1[nH]nc2cccnc12 | 449
- C-C: [CH]=C(Cc1[nH]nc2cccnc12)C(=O)OC + [c]1cccnc1 | 499
- C-C: COC(=O)[C]=Cc1cccnc1 + [CH2]c1[nH]nc2cccnc12 | 378
- C-C: [CH2]C(=Cc1cccnc1)C(=O)OC + [c]1[nH]nc2cccnc12 | 431
- C-H: [CH2]OC(=O)C(=Cc1cccnc1)Cc1[nH]nc2cccnc12 + [H] | 428
- C-H: COC(=O)C(=[C]c1cccnc1)Cc1[nH]nc2cccnc12 + [H] | 441
- C-H: COC(=O)C(=Cc1[c]ccnc1)Cc1[nH]nc2cccnc12 + [H] | 466
- C-H: COC(=O)C(=Cc1c[c]cnc1)Cc1[nH]nc2cccnc12 + [H] | 474
- C-H: COC(=O)C(=Cc1cc[c]nc1)Cc1[nH]nc2cccnc12 + [H] | 470
- C-H: COC(=O)C(=Cc1[c]nccc1)Cc1[nH]nc2cccnc12 + [H] | 453
- C-H: COC(=O)C([CH]c1[nH]nc2cccnc12)=Cc1cccnc1 + [H] | 356
- N-H: COC(=O)C(=Cc1cccnc1)CC1=c2ncccc2=N[N]1 + [H] | 418
- C-H: COC(=O)C(=Cc1cccnc1)Cc1[nH]nc2[c]ccnc12 + [H] | 473
- C-H: COC(=O)C(=Cc1cccnc1)Cc1[nH]nc2c[c]cnc12 + [H] | 486
- C-H: COC(=O)C(=Cc1cccnc1)Cc1[nH]nc2cc[c]nc12 + [H] | 456

COC(=O)C(=O)C1CCC(P(C)C)CC1N(C)c1ccncn1

- C-O: C[O] + CN(c1ccncn1)C1CC(P(C)C)CCC1C(=O)[C]=O | 407
- C-C: CO[C]=O + CN(c1ccncn1)C1CC(P(C)C)CCC1[C]=O | 345
- C-C: COC(=O)[C]=O + CN(c1ccncn1)C1[CH]CCC(P(C)C)C1 | 358
- C-P: COC(=O)C(=O)C1CC[CH]CC1N(C)c1ccncn1 + C[P]C | 297
- C-P: COC(=O)C(=O)C1CCC([P]C)CC1N(C)c1ccncn1 + [CH3] | 311
- C-N: COC(=O)C(=O)C1[CH]CC(P(C)C)CC1 + C[N]c1ccncn1 | 339
- C-N: COC(=O)C(=O)C1CCC(P(C)C)CC1[N]c1ccncn1 + [CH3] | 335
- C-N: C[N]C1CC(P(C)C)CCC1C(=O)C(=O)OC + [c]1ccncn1 | 417
- C-H: [CH2]OC(=O)C(=O)C1CCC(P(C)C)CC1N(C)c1ccncn1 + [H] | 417
- C-H: COC(=O)C(=O)C1[CH]CC(P(C)C)CC1N(C)c1ccncn1 + [H] | 416
- C-H: COC(=O)C(=O)C1C[CH]C(P(C)C)CC1N(C)c1ccncn1 + [H] | 415
- C-H: COC(=O)C(=O)C1CC[C](P(C)C)CC1N(C)c1ccncn1 + [H] | 391
- C-H: [CH2]P(C)C1CCC(C(=O)C(=O)OC)C(N(C)c2ccncn2)C1 + [H] | 407
- C-H: COC(=O)C(=O)C1CCC(P(C)C)[CH]C1N(C)c1ccncn1 + [H] | 408
- C-H: COC(=O)C(=O)C1CCC(P(C)C)C[C]1N(C)c1ccncn1 + [H] | 405
- C-H: [CH2]N(c1ccncn1)C1CC(P(C)C)CCC1C(=O)C(=O)OC + [H] | 390
- C-H: COC(=O)C(=O)C1CCC(P(C)C)CC1N(C)c1[c]cncn1 + [H] | 471
- C-H: COC(=O)C(=O)C1CCC(P(C)C)CC1N(C)c1c[c]ncn1 + [H] | 447
- C-H: COC(=O)C(=O)C1CCC(P(C)C)CC1N(C)c1ccn[c]n1 + [H] | 452

COC(=O)C(=O)c1cccc(C=O)c1

- C-O: C[O] + O=[C]C(=O)c1cccc(C=O)c1 | 399
- C-C: CO[C]=O + O=[C]c1cccc(C=O)c1 | 333
- C-C: COC(=O)[C]=O + O=Cc1c[c]ccc1 | 409
- C-C: COC(=O)C(=O)c1c[c]ccc1 + [CH]=O | 413
- C-H: [CH2]OC(=O)C(=O)c1cccc(C=O)c1 + [H] | 417
- C-H: COC(=O)C(=O)c1[c]ccc(C=O)c1 + [H] | 473
- C-H: COC(=O)C(=O)c1c[c]cc(C=O)c1 + [H] | 474
- C-H: COC(=O)C(=O)c1cc[c]c(C=O)c1 + [H] | 477
- C-H: COC(=O)C(=O)c1cccc([C]=O)c1 + [H] | 382
- C-H: COC(=O)C(=O)c1[c]c(C=O)ccc1 + [H] | 475

COC(=O)C(C#N)(SC)n1nc(C)c2nncnc21

- C-O: [CH3] + CSC(C#N)(C([O])=O)n1nc(C)c2nncnc21 | 359
- C-O: C[O] + CSC([C]=O)(C#N)n1nc(C)c2nncnc21 | 423
- C-C: CO[C]=O + CS[C](C#N)n1nc(C)c2nncnc21 | 294
- C-C: COC(=O)[C](SC)n1nc(C)c2nncnc21 + [C]#N | 391
- C-S: COC(=O)C([S])(C#N)n1nc(C)c2nncnc21 + [CH3] | 328
- C-N: COC(=O)[C](C#N)SC + CC1=N[N]c2ncnnc21 | 251
- C-C: COC(=O)C(C#N)(SC)n1n[c]c2nncnc21 + [CH3] | 468
- C-H: [CH2]OC(=O)C(C#N)(SC)n1nc(C)c2nncnc21 + [H] | 422
- C-H: [CH2]SC(C#N)(C(=O)OC)n1nc(C)c2nncnc21 + [H] | 406
- C-H: [CH2]c1nn(C(C#N)(SC)C(=O)OC)c2ncnnc12 + [H] | 380
- C-H: COC(=O)C(C#N)(SC)n1nc(C)c2nn[c]nc21 + [H] | 465

COC(=O)C(C(=O)O)c1nncc(NO)c1N

- C-O: [CH3] + Nc1c(NO)cnnc1C(C([O])=O)C(=O)O | 357
- C-O: C[O] + Nc1c(NO)cnnc1C([C]=O)C(=O)O | 430
- C-C: CO[C]=O + Nc1c(NO)cnnc1[CH]C(=O)O | 327
- C-C: COC(=O)[CH]c1nncc(NO)c1N + O=[C]O | 323
- C-O: COC(=O)C([C]=O)c1nncc(NO)c1N + [OH] | 466
- C-C: COC(=O)[CH]C(=O)O + Nc1[c]nncc1NO | 397
- C-N: COC(=O)C(C(=O)O)c1nnc[c]c1N + [NH]O | 350
- N-O: COC(=O)C(C(=O)O)c1nncc([NH])c1N + [OH] | 188
- C-N: COC(=O)C(C(=O)O)c1[c]c(NO)cnn1 + [NH2] | 463
- C-H: [CH2]OC(=O)C(C(=O)O)c1nncc(NO)c1N + [H] | 420
- C-H: COC(=O)[C](C(=O)O)c1nncc(NO)c1N + [H] | 374
- O-H: COC(=O)C(C([O])=O)c1nncc(NO)c1N + [H] | 471
- C-H: COC(=O)C(C(=O)O)c1nn[c]c(NO)c1N + [H] | 458
- N-H: COC(=O)C(C(=O)O)c1nncc([N]O)c1N + [H] | 307
- O-H: COC(=O)C(C(=O)O)c1nncc(N[O])c1N + [H] | 296
- N-H: COC(=O)C(C(=O)O)c1nncc(NO)c1[NH] + [H] | 385

COC(=O)C(C(=O)c1ncnc2cnccc12)S(N)(=O)=O

- C-O: [CH3] + NS(=O)(=O)C(C([O])=O)C(=O)c1ncnc2cnccc12 | 382
- C-O: C[O] + NS(=O)(=O)C([C]=O)C(=O)c1ncnc2cnccc12 | 428
- C-C: CO[C]=O + NS(=O)(=O)[CH]C(=O)c1ncnc2cnccc12 | 359
- C-C: COC(=O)[CH]S(N)(=O)=O + O=[C]c1ncnc2cnccc12 | 340
- C-C: COC(=O)C([C]=O)S(N)(=O)=O + [c]1ncnc2cnccc12 | 382
- C-S: COC(=O)[CH]C(=O)c1ncnc2cnccc12 + N[S](=O)=O | 269
- N-S: COC(=O)C(C(=O)c1ncnc2cnccc12)[S](=O)=O + [NH2] | 334
- C-H: [CH2]OC(=O)C(C(=O)c1ncnc2cnccc12)S(N)(=O)=O + [H] | 419
- C-H: COC(=O)[C](C(=O)c1ncnc2cnccc12)S(N)(=O)=O + [H] | 408
- C-H: COC(=O)C(C(=O)c1n[c]nc2cnccc12)S(N)(=O)=O + [H] | 461
- C-H: COC(=O)C(C(=O)c1ncnc2[c]nccc12)S(N)(=O)=O + [H] | 449
- C-H: COC(=O)C(C(=O)c1ncnc2cn[c]cc12)S(N)(=O)=O + [H] | 454
- C-H: COC(=O)C(C(=O)c1ncnc2cnc[c]c12)S(N)(=O)=O + [H] | 474
- N-H: COC(=O)C(C(=O)c1ncnc2cnccc12)S([NH])(=O)=O + [H] | 456

COC(=O)C(C(C)=O)C(=O)N(c1cc2ncccc2cn1)C(F)F

- C-O: [CH3] + CC(=O)C(C([O])=O)C(=O)N(c1cc2ncccc2cn1)C(F)F | 373
- C-O: C[O] + CC(=O)C([C]=O)C(=O)N(c1cc2ncccc2cn1)C(F)F | 418
- C-C: CO[C]=O + CC(=O)[CH]C(=O)N(c1cc2ncccc2cn1)C(F)F | 343
- C-C: COC(=O)[CH]C(=O)N(c1cc2ncccc2cn1)C(F)F + C[C]=O | 310
- C-C: COC(=O)C([C]=O)C(=O)N(c1cc2ncccc2cn1)C(F)F + [CH3] | 360
- C-C: COC(=O)[CH]C(C)=O + O=[C]N(c1cc2ncccc2cn1)C(F)F | 319
- C-N: COC(=O)C([C]=O)C(C)=O + FC(F)[N]c1cc2ncccc2cn1 | 340
- C-N: COC(=O)C(C(C)=O)C(=O)[N]C(F)F + [c]1cc2ncccc2cn1 | 452
- C-N: COC(=O)C(C(C)=O)C(=O)[N]c1cc2ncccc2cn1 + F[CH]F | 353
- C-F: COC(=O)C(C(C)=O)C(=O)N([CH]F)c1cc2ncccc2cn1 + [F] | 496
- C-H: [CH2]OC(=O)C(C(C)=O)C(=O)N(c1cc2ncccc2cn1)C(F)F + [H] | 415
- C-H: COC(=O)[C](C(C)=O)C(=O)N(c1cc2ncccc2cn1)C(F)F + [H] | 382
- C-H: [CH2]C(=O)C(C(=O)OC)C(=O)N(c1cc2ncccc2cn1)C(F)F + [H] | 409
- C-H: COC(=O)C(C(C)=O)C(=O)N(c1[c]c2ncccc2cn1)C(F)F + [H] | 483
- C-H: COC(=O)C(C(C)=O)C(=O)N(c1cc2n[c]ccc2cn1)C(F)F + [H] | 445
- C-H: COC(=O)C(C(C)=O)C(=O)N(c1cc2nc[c]cc2cn1)C(F)F + [H] | 476
- C-H: COC(=O)C(C(C)=O)C(=O)N(c1cc2ncc[c]c2cn1)C(F)F + [H] | 473
- C-H: COC(=O)C(C(C)=O)C(=O)N(c1cc2ncccc2[c]n1)C(F)F + [H] | 453
- C-H: COC(=O)C(C(C)=O)C(=O)N([C](F)F)c1cc2ncccc2cn1 + [H] | 438

COC(=O)C(C(C)=O)C(Oc1cccnn1)C(=O)O

- C-O: [CH3] + CC(=O)C(C([O])=O)C(Oc1cccnn1)C(=O)O | 375
- C-O: C[O] + CC(=O)C([C]=O)C(Oc1cccnn1)C(=O)O | 426
- C-C: CO[C]=O + CC(=O)[CH]C(Oc1cccnn1)C(=O)O | 361
- C-C: COC(=O)[CH]C(Oc1cccnn1)C(=O)O + C[C]=O | 334
- C-C: COC(=O)C([C]=O)C(Oc1cccnn1)C(=O)O + [CH3] | 373
- C-C: COC(=O)[CH]C(C)=O + O=C(O)[CH]Oc1cccnn1 | 318
- C-O: COC(=O)C([CH]C(=O)O)C(C)=O + [O]c1cccnn1 | 311
- C-O: COC(=O)C(C(C)=O)C([O])C(=O)O + [c]1cccnn1 | 450
- C-C: COC(=O)C([CH]Oc1cccnn1)C(C)=O + O=[C]O | 385
- C-O: COC(=O)C(C(C)=O)C([C]=O)Oc1cccnn1 + [OH] | 472
- C-H: [CH2]OC(=O)C(C(C)=O)C(Oc1cccnn1)C(=O)O + [H] | 418
- C-H: COC(=O)[C](C(C)=O)C(Oc1cccnn1)C(=O)O + [H] | 399
- C-H: [CH2]C(=O)C(C(=O)OC)C(Oc1cccnn1)C(=O)O + [H] | 406
- C-H: COC(=O)C([C](Oc1cccnn1)C(=O)O)C(C)=O + [H] | 399
- C-H: COC(=O)C(C(C)=O)C(Oc1[c]ccnn1)C(=O)O + [H] | 479
- C-H: COC(=O)C(C(C)=O)C(Oc1c[c]cnn1)C(=O)O + [H] | 471
- C-H: COC(=O)C(C(C)=O)C(Oc1cc[c]nn1)C(=O)O + [H] | 462
- O-H: COC(=O)C(C(C)=O)C(Oc1cccnn1)C([O])=O + [H] | 479